Vibrations of C(#C[C@H]1C[C@@H]2NCN[C@H]2CN1)c1cn[nH]c1, C11H15N5 (computed, isolated molecules, harmonic)

Harmonic vibrations (cm^-1): 6, 30, 46, 100, 115, 156, 179, 244, 302, 328, 335, 359, 422, 453, 491, 503, 529, 536, 566, 594, 649, 671, 689, 723, 802, 818, 826, 848, 862, 880, 896, 937, 947, 956, 986, 997, 1008, 1034, 1063, 1071, 1104, 1117, 1148, 1153, 1165, 1167, 1177, 1213, 1230, 1238, 1257, 1291, 1310, 1325, 1334, 1349, 1366, 1376, 1380, 1382, 1412, 1413, 1426, 1435, 1469, 1485, 1492, 1502, 1514, 1532, 1606, 2291, 2967, 2989, 3015, 3046, 3056, 3064, 3091, 3107, 3110, 3263, 3276, 3473, 3541, 3558, 3688
Zero-point energy: 693 kJ/mol
Entropy at 298.15 K (vibrations below 60 cm^-1 counted as 60): 486.0 J/(mol K)
Rotational constants (GHz): 1.061, 0.243, 0.223